# Computed conformers (isolated molecules, atoms numbered as in the SMILES, hydrogens last, ±0.1 kcal/mol)

## CS[C@@H](O)[C@H](O)Cc1ccc(C(F)(F)F)cc1

conformer	shape	energy above the lowest (kcal/mol)
1	C1-S2-C3-O4 52°; S2-C3-O4-H22 76°; S2-C3-C5-O6 -69°; C3-C5-O6-H24 60°; C3-C5-C7-C8 -63°; hydrogen bond O4-H···O6 2.26 Å	0.00
2	C1-S2-C3-O4 70°; S2-C3-O4-H22 43°; S2-C3-C5-O6 -174°; C3-C5-O6-H24 38°; C3-C5-C7-C8 49°; hydrogen bond O6-H···O4 2.14 Å	0.12
3	C1-S2-C3-O4 -62°; S2-C3-O4-H22 -57°; S2-C3-C5-O6 -179°; C3-C5-O6-H24 45°; C3-C5-C7-C8 53°; hydrogen bond O6-H···O4 2.15 Å	0.50
4	C1-S2-C3-O4 51°; S2-C3-O4-H22 77°; S2-C3-C5-O6 -72°; C3-C5-O6-H24 66°; C3-C5-C7-C8 -176°; hydrogen bond O4-H···O6 2.21 Å	0.83
5	C1-S2-C3-O4 67°; S2-C3-O4-H22 41°; S2-C3-C5-O6 -171°; C3-C5-O6-H24 42°; C3-C5-C7-C8 -173°; hydrogen bond O6-H···O4 2.13 Å	1.41

## CS[C@@H](O)[C@@H](O)Cc1ccc(C)cc1

conformer	shape	energy above the lowest (kcal/mol)
1	C1-S2-C3-O4 51°; S2-C3-O4-H19 80°; S2-C3-C5-O6 -69°; C3-C5-O6-H21 63°; C3-C5-C7-C8 61°; hydrogen bond O4-H···O6 2.21 Å	0.00
2	C1-S2-C3-O4 50°; S2-C3-O4-H19 80°; S2-C3-C5-O6 -69°; C3-C5-O6-H21 63°; C3-C5-C7-C8 61°; hydrogen bond O4-H···O6 2.21 Å	0.02
3	C1-S2-C3-O4 66°; S2-C3-O4-H19 58°; S2-C3-C5-O6 -178°; C3-C5-O6-H21 41°; C3-C5-C7-C8 -61°; hydrogen bond O6-H···O4 2.20 Å	0.05
4	C1-S2-C3-O4 -61°; S2-C3-O4-H19 -45°; S2-C3-C5-O6 -71°; C3-C5-O6-H21 -49°; C3-C5-C7-C8 63°; hydrogen bond O6-H···O4 2.22 Å	1.06
5	C1-S2-C3-O4 74°; S2-C3-O4-H19 48°; S2-C3-C5-O6 61°; C3-C5-O6-H21 -44°; C3-C5-C7-C8 -55°	1.44

## CS[C@@H](O)[C@@H](O)Cc1ccco1

conformer	shape	energy above the lowest (kcal/mol)
1	C1-S2-C3-O4 -58°; S2-C3-O4-H17 -64°; S2-C3-C5-O6 52°; C3-C5-O6-H19 -38°; C3-C5-C7-C8 -56°	0.00
2	C1-S2-C3-O4 50°; S2-C3-O4-H17 78°; S2-C3-C5-O6 -66°; C3-C5-O6-H19 59°; C3-C5-C7-C8 65°; hydrogen bond O4-H···O6 2.24 Å	0.16
3	C1-S2-C3-O4 103°; S2-C3-O4-H17 -26°; S2-C3-C5-O6 -59°; C3-C5-O6-H19 -50°; C3-C5-C7-C8 62°	1.19
4	C1-S2-C3-O4 57°; S2-C3-O4-H17 74°; S2-C3-C5-O6 -65°; C3-C5-O6-H19 80°; C3-C5-C7-C8 -65°; hydrogen bond O4-H···O6 2.30 Å	1.20
5	C1-S2-C3-O4 -72°; S2-C3-O4-H17 -40°; S2-C3-C5-O6 52°; C3-C5-O6-H19 164°; C3-C5-C7-C8 172°	1.37

## CS[C@@H](O)[C@H](O)Cc1ccco1

conformer	shape	energy above the lowest (kcal/mol)
1	C1-S2-C3-O4 52°; S2-C3-O4-H17 77°; S2-C3-C5-O6 -71°; C3-C5-O6-H19 63°; C3-C5-C7-C8 -64°; hydrogen bond O4-H···O6 2.23 Å	0.00
2	C1-S2-C3-O4 62°; S2-C3-O4-H17 159°; S2-C3-C5-O6 -171°; C3-C5-O6-H19 -84°; C3-C5-C7-C8 55°; hydrogen bond O4-H···O6 2.13 Å	1.37
3	C1-S2-C3-O4 76°; S2-C3-O4-H17 38°; S2-C3-C5-O6 -170°; C3-C5-O6-H19 36°; C3-C5-C7-C8 51°; hydrogen bond O6-H···O4 2.11 Å	1.42
4	C1-S2-C3-O4 -65°; S2-C3-O4-H17 -42°; S2-C3-C5-O6 -75°; C3-C5-O6-H19 -46°; C3-C5-C7-C8 -63°; hydrogen bond O6-H···O4 2.18 Å	1.91
5	C1-S2-C3-O4 -59°; S2-C3-O4-H17 -57°; S2-C3-C5-O6 -176°; C3-C5-O6-H19 43°; C3-C5-C7-C8 54°; hydrogen bond O6-H···O4 2.13 Å	1.94

## CSC[C@@H](O)[C@@H](O)C(=O)O

conformer	shape	energy above the lowest (kcal/mol)
1	C1-S2-C3-C4 138°; S2-C3-C4-O5 -55°; C3-C4-O5-H17 38°; C3-C4-C6-O7 54°; C4-C6-O7-H19 134°; hydrogen bond O7-H···O9 2.00 Å; hydrogen bond O10-H···O5 1.79 Å	0.00
2	C1-S2-C3-C4 73°; S2-C3-C4-O5 57°; C3-C4-O5-H17 -45°; C3-C4-C6-O7 -178°; C4-C6-O7-H19 30°; hydrogen bond O7-H···O5 2.08 Å; hydrogen bond O10-H···O7 1.92 Å	1.37
3	C1-S2-C3-C4 -155°; S2-C3-C4-O5 60°; C3-C4-O5-H17 -42°; C3-C4-C6-O7 -67°; C4-C6-O7-H19 -42°; hydrogen bond O7-H···O5 2.14 Å; hydrogen bond O10-H···O7 1.90 Å	1.58
4	C1-S2-C3-C4 86°; S2-C3-C4-O5 -66°; C3-C4-O5-H17 97°; C3-C4-C6-O7 -80°; C4-C6-O7-H19 69°; hydrogen bond O5-H···O7 2.08 Å	2.35
5	C1-S2-C3-C4 -67°; S2-C3-C4-O5 -179°; C3-C4-O5-H17 64°; C3-C4-C6-O7 -177°; C4-C6-O7-H19 37°; hydrogen bond O5-H···O9 2.08 Å; hydrogen bond O7-H···O5 2.18 Å	2.57

## CSC[C@@H](O)[C@H](O)C(=O)O

conformer	shape	energy above the lowest (kcal/mol)
1	C1-S2-C3-C4 -153°; S2-C3-C4-O5 62°; C3-C4-O5-H17 -43°; C3-C4-C6-O7 67°; C4-C6-O7-H19 -133°; hydrogen bond O7-H···O9 2.02 Å; hydrogen bond O10-H···O5 1.82 Å	0.00
2	C1-S2-C3-C4 76°; S2-C3-C4-O5 57°; C3-C4-O5-H17 -48°; C3-C4-C6-O7 -167°; C4-C6-O7-H19 36°; hydrogen bond O7-H···O5 2.04 Å; hydrogen bond O10-H···O7 1.88 Å	0.17
3	C1-S2-C3-C4 177°; S2-C3-C4-O5 170°; C3-C4-O5-H17 72°; C3-C4-C6-O7 -63°; C4-C6-O7-H19 -130°; hydrogen bond O7-H···O9 2.04 Å	1.12
4	C1-S2-C3-C4 -80°; S2-C3-C4-O5 66°; C3-C4-O5-H17 71°; C3-C4-C6-O7 -64°; C4-C6-O7-H19 -129°; hydrogen bond O7-H···O9 2.04 Å	1.38
5	C1-S2-C3-C4 61°; S2-C3-C4-O5 -82°; C3-C4-O5-H17 176°; C3-C4-C6-O7 -178°; C4-C6-O7-H19 -106°; hydrogen bond O5-H···O7 2.21 Å; hydrogen bond O7-H···O9 2.05 Å	1.71